# Tautomeric equilibria (calculated, isolated molecules, 298.15 K, ±0.02 eV)

tautomer A,tautomer B,ΔH (A to B) (eV),ΔG (A to B) (eV)
COC(O)=CC(C)C#N,COC(=O)CC(C)C#N,-1.083,-1.083
COCC(C#N)=C(O)OC,COCC(C#N)C(=O)OC,-0.704,-0.699
COCC(C#N)C=C(O)OC,COCC(C#N)CC(=O)OC,-1.091,-1.086
CS(=O)(=O)C(C#N)C=C(O)O,CS(=O)(=O)C(C#N)CC(=O)O,-0.804,-0.842
CS(=O)(=O)C(C#N)C=CO,CS(=O)(=O)C(C#N)CC=O,-0.222,-0.258
N#CC(Br)C=[N+]([O-])O,N#CC(Br)C[N+](=O)[O-],-0.468,-0.459
N#CC(CBr)C(=N)O,N#CC(CBr)C(N)=O,-0.578,-0.587
N#CC(CBr)=C(N)O,N#CC(CBr)C(N)=O,-0.466,-0.472
N#CC(C=C(O)O)B(O)O,N#CC(CC(=O)O)B(O)O,-1.078,-1.083